One bond to hydrogen stretched or pressed, calculated positions (Å) and forces (eV/Å, ±0.009). Atoms in the order of the SMILES, hydrogens last

molecule              bond    relaxed length (Å)  length (Å)  force on H, away from its neighbour (eV/Å)  energy above the relaxed shape (eV)
CC(=O)[C@H](O)[SiH3]  C4–H10  1.09                1.20        -2.49                                       0.15

CC(=O)[C@H](O)[SiH3]

14
positions, forces
C 1.47 -1.17 0.29 -0.01 0.01 0.03
C 0.08 -1.02 -0.26 0.03 -0.03 0.15
O -0.36 -1.74 -1.13 -0.02 0.00 -0.03
C -0.81 0.04 0.33 -0.07 -0.15 2.20
O -2.14 -0.12 -0.13 0.12 0.05 0.09
Si -0.29 1.80 -0.17 -0.03 0.00 0.10
H 1.90 -0.20 0.56 -0.01 0.00 0.00
H 1.42 -1.77 1.19 0.00 0.01 -0.02
H 2.10 -1.67 -0.44 0.01 -0.01 -0.02
H -0.77 -0.06 1.53 -0.05 0.18 -2.48
H -2.09 -0.84 -0.78 0.01 -0.04 0.00
H 1.03 2.14 0.38 0.01 0.00 0.00
H -1.30 2.73 0.36 0.01 -0.01 -0.01
H -0.25 1.86 -1.64 0.00 -0.01 -0.01